Effects of one substituent, calculated (gas phase, 298.15 K, ±0.02 eV)

Addition of methanol to the carbonyl group with CO

{"substituent": "trifluoromethyl", "molecule": "N#CCC(=O)C(F)(F)F", "product": "COC(O)(CC#N)C(F)(F)F", "reaction_enthalpy_ev": -0.744}
{"substituent": "H", "molecule": "N#CCC=O", "product": "COC(O)CC#N", "reaction_enthalpy_ev": -0.656}
{"substituent": "cyanomethyl", "molecule": "N#CCC(=O)CC#N", "product": "COC(O)(CC#N)CC#N", "reaction_enthalpy_ev": -0.619}
{"substituent": "4-cyanophenyl", "molecule": "N#CCC(=O)c1ccc(C#N)cc1", "product": "COC(O)(CC#N)c1ccc(C#N)cc1", "reaction_enthalpy_ev": -0.515}
{"substituent": "benzyl", "molecule": "N#CCC(=O)Cc1ccccc1", "product": "COC(O)(CC#N)Cc1ccccc1", "reaction_enthalpy_ev": -0.504}
{"substituent": "methyl", "molecule": "CC(=O)CC#N", "product": "COC(C)(O)CC#N", "reaction_enthalpy_ev": -0.488}
{"substituent": "trimethylsilyl", "molecule": "C[Si](C)(C)C(=O)CC#N", "product": "COC(O)(CC#N)[Si](C)(C)C", "reaction_enthalpy_ev": -0.457}

Bond dissociation enthalpy

{"substituent": "methylthio", "molecule": "CSC1CCCCO1", "product": "CSC1CC[CH]CO1 + [H]", "bond_dissociation_enthalpy_ev": 4.341}
{"substituent": "bromo", "molecule": "BrC1CCCCO1", "product": "BrC1CC[CH]CO1 + [H]", "bond_dissociation_enthalpy_ev": 4.343}
{"substituent": "methoxy", "molecule": "COC1CCCCO1", "product": "COC1CC[CH]CO1 + [H]", "bond_dissociation_enthalpy_ev": 4.344}
{"substituent": "acetoxy", "molecule": "CC(=O)OC1CCCCO1", "product": "CC(=O)OC1CC[CH]CO1 + [H]", "bond_dissociation_enthalpy_ev": 4.351}
{"substituent": "ethyl", "molecule": "CCC1CCCCO1", "product": "CCC1CC[CH]CO1 + [H]", "bond_dissociation_enthalpy_ev": 4.351}
{"substituent": "H", "molecule": "C1CCOCC1", "product": "[CH]1CCCOC1 + [H]", "bond_dissociation_enthalpy_ev": 4.351}
{"substituent": "nitro", "molecule": "O=[N+]([O-])C1CCCCO1", "product": "O=[N+]([O-])C1CC[CH]CO1 + [H]", "bond_dissociation_enthalpy_ev": 4.352}
{"substituent": "vinyl", "molecule": "C=CC1CCCCO1", "product": "C=CC1CC[CH]CO1 + [H]", "bond_dissociation_enthalpy_ev": 4.354}
{"substituent": "carbamoyl", "molecule": "NC(=O)C1CCCCO1", "product": "NC(=O)C1CC[CH]CO1 + [H]", "bond_dissociation_enthalpy_ev": 4.355}
{"substituent": "formyl", "molecule": "O=CC1CCCCO1", "product": "O=CC1CC[CH]CO1 + [H]", "bond_dissociation_enthalpy_ev": 4.356}
{"substituent": "carboxy", "molecule": "O=C(O)C1CCCCO1", "product": "O=C(O)C1CC[CH]CO1 + [H]", "bond_dissociation_enthalpy_ev": 4.359}
{"substituent": "trifluoromethyl", "molecule": "FC(F)(F)C1CCCCO1", "product": "FC(F)(F)C1CC[CH]CO1 + [H]", "bond_dissociation_enthalpy_ev": 4.364}

Proton affinity

{"substituent": "bromo", "molecule": "N#CCCSSCBr", "product": "N#CCCS[SH+]CBr", "proton_affinity_ev": 8.072}
{"substituent": "methoxy", "molecule": "COCSSCCC#N", "product": "COC[SH+]SCCC#N", "proton_affinity_ev": 8.294}
{"substituent": "H", "molecule": "CSSCCC#N", "product": "C[SH+]SCCC#N", "proton_affinity_ev": 8.365}
{"substituent": "vinyl", "molecule": "C=CCSSCCC#N", "product": "C=CC[SH+]SCCC#N", "proton_affinity_ev": 8.406}
{"substituent": "4-methylphenyl", "molecule": "Cc1ccc(CSSCCC#N)cc1", "product": "Cc1ccc(C[SH+]SCCC#N)cc1", "proton_affinity_ev": 8.516}
{"substituent": "4-fluorophenyl", "molecule": "N#CCCSSCc1ccc(F)cc1", "product": "N#CCCS[SH+]Cc1ccc(F)cc1", "proton_affinity_ev": 8.526}